## Reaction energies, calculated (isolated molecules, 298.15 K, machine-learned potential, ±3 kJ/mol)

{"reaction": "CCCC=CN(C)C + chlorine (ClCl) ⇌ CC(Cl)CC=CN(C)C + hydrogen chloride (Cl)", "type": "chlorination of a saturated carbon", "delta_h_kj_per_mol": -136, "gibbs_energy_of_reaction_kj_per_mol": -133, "log10_k": 23.3}
{"reaction": "NC(=O)c1nc(O)co1 + water (O) ⇌ ammonia (N) + O=C(O)c1nc(O)co1", "type": "hydrolysis of the C(=O)-N bond", "delta_h_kj_per_mol": 22, "gibbs_energy_of_reaction_kj_per_mol": 25, "log10_k": -4.3}